Electron affinities of radicals (calculated, gas phase, 298.15 K, machine-learned potential, ±0.4 kcal/mol):

{"radical": "N=C([O])CC=O", "anion": "N=C([O-])CC=O", "electron_affinity_kcal_per_mol": 75.9}
{"radical": "N=C(O)[CH]C=O", "anion": "N=C(O)[CH-]C=O", "electron_affinity_kcal_per_mol": 67.6}